Vibrations of C[Si](C)(C)c1ccnn1/C=N/c1cccc(C(=O)O)c1F, C14H16FN3O2Si, calculated (gas phase, harmonic):

Frequencies (harmonic, cm-1): 14, 22, 36, 42, 63, 77, 89, 114, 118, 133, 152, 156, 195, 203, 208, 215, 220, 226, 281, 289, 303, 314, 359, 375, 382, 410, 460, 513, 562, 568, 611, 628, 630, 645, 653, 663, 685, 699, 711, 721, 737, 768, 775, 781, 827, 831, 840, 854, 865, 870, 881, 908, 935, 945, 966, 1001, 1004, 1049, 1094, 1111, 1150, 1187, 1201, 1240, 1257, 1259, 1279, 1280, 1284, 1292, 1315, 1331, 1387, 1405, 1436, 1454, 1463, 1464, 1464, 1473, 1477, 1482, 1496, 1513, 1543, 1635, 1648, 1718, 1790, 3027, 3031, 3032, 3106, 3107, 3109, 3114, 3140, 3145, 3147, 3195, 3210, 3223, 3250, 3268, 3765
Zero-point energy: 739.2 kJ/mol
Entropy at 298.15 K (vibrations below 60 cm^-1 counted as 60): 643.0 J/(mol K)
Rotational constants (GHz): 0.546, 0.150, 0.134